Heats of reaction (calculated, gas phase, 298.15 K, ±0.5 kcal/mol):

reaction: type, reaction enthalpy (kcal/mol)
- COC(=O)C(C)=S + ClCl ⇌ COC(=O)C(=S)CCl + Cl: chlorination of a saturated carbon, -25.1
- COC(=O)C(C)=S + O ⇌ CC(=S)C(=O)O + CO: hydrolysis of the C(=O)-O bond, 3.2
- COC(=O)C(C)=S + ClCl ⇌ CC(=S)C(=O)OCCl + Cl: chlorination of a saturated carbon, -27.6
- COC(=O)C(C)=S + C ⇌ CC(C)=S + COC=O: exchange of groups with methane, 2.5
- COC(=O)C(C)=S + C ⇌ CC=S + COC(C)=O: exchange of groups with methane, 0.8